Conformers, calculated (isolated molecules, atoms numbered as in the SMILES, hydrogens last, ±0.1 kcal/mol):

C=C(C)C[C@@H](O)Br:

conformer: shape | ΔE (kcal/mol)
1: C1-C2-C4-C5 83°; C2-C4-C5-O6 -53°; C4-C5-O6-H16 45° | 0.00
2: C1-C2-C4-C5 126°; C2-C4-C5-O6 180°; C4-C5-O6-H16 -179° | 0.81
3: C1-C2-C4-C5 -120°; C2-C4-C5-O6 53°; C4-C5-O6-H16 42° | 0.86
4: C1-C2-C4-C5 -3°; C2-C4-C5-O6 168°; C4-C5-O6-H16 179° | 1.77
5: C1-C2-C4-C5 -128°; C2-C4-C5-O6 -72°; C4-C5-O6-H16 55° | 2.62

CC[C@@H]1CC[C@H](C(F)F)C1=O:

1: C1-C2-C3-C4 -66°; C5-C6-C7-F8 67° | 0.00
2: C1-C2-C3-C4 59°; C5-C6-C7-F8 66° | 0.43
3: C1-C2-C3-C4 -176°; C5-C6-C7-F8 64° | 0.45
4: C1-C2-C3-C4 -166°; C5-C6-C7-F8 -50° | 0.59
5: C1-C2-C3-C4 -74°; C5-C6-C7-F8 166° | 2.48